Bonds broken and formed, computed (gas phase, 298.15 K, bond dissociation enthalpies in kJ/mol, ±3 kJ/mol)

OCC=Cc1ccc(C(F)(F)F)cc1 + chlorine, ClCl -> OCCl + FC(F)(F)c1ccc(C=CCl)cc1; broken C-C in OCC=Cc1ccc(C(F)(F)F)cc1 408.6, Cl-Cl in chlorine, ClCl 242.0; formed C-Cl in OCCl 348.1, C-Cl in FC(F)(F)c1ccc(C=CCl)cc1 394.2; ΔH 650.6 - 742.3 = -91.7 kJ/mol

C=CC(C#CC)OCC=CCC(C)=O + hydrogen peroxide, OO -> C=CC(C#CC)OCC=CCO + acetic acid, CC(=O)O; broken C-C in C=CC(C#CC)OCC=CCC(C)=O 292.1, O-O in hydrogen peroxide, OO 209.5; formed C-O in C=CC(C#CC)OCC=CCO 334.2, C-O in acetic acid, CC(=O)O 457.5; ΔH 501.6 - 791.7 = -290.1 kJ/mol